Calculated enthalpies of homolysis (isolated molecules, 298.15 K, ±3 kJ/mol)

COC(=O)c1nc(NN(C)CO)cnc1OC:

{"bond": "C-O", "radicals_formed": "methyl radical, [CH3] + COc1ncc(NN(C)CO)nc1C([O])=O", "enthalpy_of_homolysis_kj_per_mol": 358}
{"bond": "C-O", "radicals_formed": "methoxy radical, C[O] + COc1ncc(NN(C)CO)nc1[C]=O", "enthalpy_of_homolysis_kj_per_mol": 411}
{"bond": "C-C", "radicals_formed": "CO[C]=O + COc1[c]nc(NN(C)CO)cn1", "enthalpy_of_homolysis_kj_per_mol": 406}
{"bond": "C-N", "radicals_formed": "COC(=O)c1n[c]cnc1OC + CN([NH])CO", "enthalpy_of_homolysis_kj_per_mol": 355}
{"bond": "N-N", "radicals_formed": "COC(=O)c1nc([NH])cnc1OC + C[N]CO", "enthalpy_of_homolysis_kj_per_mol": 222}
{"bond": "C-N", "radicals_formed": "COC(=O)c1nc(N[N]CO)cnc1OC + methyl radical, [CH3]", "enthalpy_of_homolysis_kj_per_mol": 284}
{"bond": "C-N", "radicals_formed": "C[N]Nc1cnc(OC)c(C(=O)OC)n1 + [CH2]O", "enthalpy_of_homolysis_kj_per_mol": 277}
{"bond": "C-O", "radicals_formed": "[CH2]N(C)Nc1cnc(OC)c(C(=O)OC)n1 + hydroxyl radical, [OH]", "enthalpy_of_homolysis_kj_per_mol": 391}
{"bond": "C-O", "radicals_formed": "COC(=O)c1[c]ncc(NN(C)CO)n1 + methoxy radical, C[O]", "enthalpy_of_homolysis_kj_per_mol": 424}
{"bond": "C-O", "radicals_formed": "COC(=O)c1nc(NN(C)CO)cnc1[O] + methyl radical, [CH3]", "enthalpy_of_homolysis_kj_per_mol": 270}
{"bond": "C-H", "radicals_formed": "[CH2]OC(=O)c1nc(NN(C)CO)cnc1OC + hydrogen atom, [H]", "enthalpy_of_homolysis_kj_per_mol": 415}
{"bond": "N-H", "radicals_formed": "COC(=O)c1nc([N]N(C)CO)cnc1OC + hydrogen atom, [H]", "enthalpy_of_homolysis_kj_per_mol": 335}
{"bond": "C-H", "radicals_formed": "[CH2]N(CO)Nc1cnc(OC)c(C(=O)OC)n1 + hydrogen atom, [H]", "enthalpy_of_homolysis_kj_per_mol": 400}
{"bond": "C-H", "radicals_formed": "COC(=O)c1nc(NN(C)[CH]O)cnc1OC + hydrogen atom, [H]", "enthalpy_of_homolysis_kj_per_mol": 402}
{"bond": "O-H", "radicals_formed": "COC(=O)c1nc(NN(C)C[O])cnc1OC + hydrogen atom, [H]", "enthalpy_of_homolysis_kj_per_mol": 444}
{"bond": "C-H", "radicals_formed": "COC(=O)c1nc(NN(C)CO)[c]nc1OC + hydrogen atom, [H]", "enthalpy_of_homolysis_kj_per_mol": 454}
{"bond": "C-H", "radicals_formed": "[CH2]Oc1ncc(NN(C)CO)nc1C(=O)OC + hydrogen atom, [H]", "enthalpy_of_homolysis_kj_per_mol": 412}

COC(=O)c1nc([Si](C)(C)C)c(C(=O)Nc2cncnn2)[nH]1:

{"bond": "C-O", "radicals_formed": "methyl radical, [CH3] + C[Si](C)(C)c1nc(C([O])=O)[nH]c1C(=O)Nc1cncnn1", "enthalpy_of_homolysis_kj_per_mol": 378}
{"bond": "C-O", "radicals_formed": "methoxy radical, C[O] + C[Si](C)(C)c1nc([C]=O)[nH]c1C(=O)Nc1cncnn1", "enthalpy_of_homolysis_kj_per_mol": 427}
{"bond": "C-C", "radicals_formed": "CO[C]=O + C[Si](C)(C)c1n[c][nH]c1C(=O)Nc1cncnn1", "enthalpy_of_homolysis_kj_per_mol": 463}
{"bond": "C-Si", "radicals_formed": "COC(=O)c1n[c]c(C(=O)Nc2cncnn2)[nH]1 + C[Si](C)C", "enthalpy_of_homolysis_kj_per_mol": 456}
{"bond": "C-Si", "radicals_formed": "COC(=O)c1nc([Si](C)C)c(C(=O)Nc2cncnn2)[nH]1 + methyl radical, [CH3]", "enthalpy_of_homolysis_kj_per_mol": 381}
{"bond": "C-C", "radicals_formed": "COC(=O)c1nc([Si](C)(C)C)[c][nH]1 + O=[C]Nc1cncnn1", "enthalpy_of_homolysis_kj_per_mol": 465}
{"bond": "C-N", "radicals_formed": "COC(=O)c1nc([Si](C)(C)C)c([C]=O)[nH]1 + [NH]c1cncnn1", "enthalpy_of_homolysis_kj_per_mol": 373}
{"bond": "C-N", "radicals_formed": "COC(=O)c1nc([Si](C)(C)C)c(C([NH])=O)[nH]1 + [c]1cncnn1", "enthalpy_of_homolysis_kj_per_mol": 468}
{"bond": "C-H", "radicals_formed": "[CH2]OC(=O)c1nc([Si](C)(C)C)c(C(=O)Nc2cncnn2)[nH]1 + hydrogen atom, [H]", "enthalpy_of_homolysis_kj_per_mol": 417}
{"bond": "C-H", "radicals_formed": "[CH2][Si](C)(C)c1nc(C(=O)OC)[nH]c1C(=O)Nc1cncnn1 + hydrogen atom, [H]", "enthalpy_of_homolysis_kj_per_mol": 415}
{"bond": "N-H", "radicals_formed": "COC(=O)c1nc([Si](C)(C)C)c(C(=O)[N]c2cncnn2)[nH]1 + hydrogen atom, [H]", "enthalpy_of_homolysis_kj_per_mol": 439}
{"bond": "C-H", "radicals_formed": "COC(=O)c1nc([Si](C)(C)C)c(C(=O)Nc2[c]ncnn2)[nH]1 + hydrogen atom, [H]", "enthalpy_of_homolysis_kj_per_mol": 448}
{"bond": "C-H", "radicals_formed": "COC(=O)c1nc([Si](C)(C)C)c(C(=O)Nc2cn[c]nn2)[nH]1 + hydrogen atom, [H]", "enthalpy_of_homolysis_kj_per_mol": 467}
{"bond": "N-H", "radicals_formed": "COC(=O)C1=NC([Si](C)(C)C)=C(C(=O)Nc2cncnn2)[N]1 + hydrogen atom, [H]", "enthalpy_of_homolysis_kj_per_mol": 412}

COC(=O)c1nc[nH]n1:

{"bond": "C-O", "radicals_formed": "methyl radical, [CH3] + [O]C(=O)c1nc[nH]n1", "enthalpy_of_homolysis_kj_per_mol": 367}
{"bond": "C-O", "radicals_formed": "methoxy radical, C[O] + O=[C]c1nc[nH]n1", "enthalpy_of_homolysis_kj_per_mol": 417}
{"bond": "C-C", "radicals_formed": "CO[C]=O + [c]1nc[nH]n1", "enthalpy_of_homolysis_kj_per_mol": 454}
{"bond": "C-H", "radicals_formed": "[CH2]OC(=O)c1nc[nH]n1 + hydrogen atom, [H]", "enthalpy_of_homolysis_kj_per_mol": 415}
{"bond": "C-H", "radicals_formed": "COC(=O)c1n[c][nH]n1 + hydrogen atom, [H]", "enthalpy_of_homolysis_kj_per_mol": 496}
{"bond": "N-H", "radicals_formed": "COC(=O)C1=N[N]C=N1 + hydrogen atom, [H]", "enthalpy_of_homolysis_kj_per_mol": 462}